## Computed bonds broken and formed (isolated molecules, 298.15 K, bond dissociation enthalpies in kJ/mol, ±1.7 kJ/mol)

C[SiH2]C#N + methane, C → acetonitrile, CC#N + C[SiH3]
Broken: C-Si in C[SiH2]C#N 518.1, C-H in methane, C 438.0
Formed: C-C in acetonitrile, CC#N 511.7, Si-H in C[SiH3] 387.9
ΔH = 956.1 - 899.6 = 56.5 kJ/mol